**Conformers (computed, isolated molecules, atoms numbered as in the SMILES, hydrogens last, machine-learned potential, ±0.1 kcal/mol)**

**N[C@H](NCO)[C@]1(CS[C@H]2CC[C@H]3NCCC[C@@H]3C2)NCCS1**

| conformer | shape | ΔE (kcal/mol) |
| --- | --- | --- |
| 1 | H23-N1-C2-N3 55°; N1-C2-N3-C4 47°; C2-N3-C4-O5 49°; N3-C4-O5-H29 -76°; N1-C2-C6-C7 60° | 0.00 |
| 2 | H23-N1-C2-N3 64°; N1-C2-N3-C4 63°; C2-N3-C4-O5 79°; N3-C4-O5-H29 -141°; N1-C2-C6-C7 180° | 3.70 |
| 3 | H23-N1-C2-N3 63°; N1-C2-N3-C4 66°; C2-N3-C4-O5 -69°; N3-C4-O5-H29 47°; N1-C2-C6-C7 -64°; hydrogen bond O5-H···N1 2.02 Å | 3.84 |
| 4 | H23-N1-C2-N3 -164°; N1-C2-N3-C4 75°; C2-N3-C4-O5 -64°; N3-C4-O5-H29 -75°; N1-C2-C6-C7 -55°; hydrogen bond N1-H···O5 2.18 Å | 4.05 |
| 5 | H23-N1-C2-N3 -177°; N1-C2-N3-C4 90°; C2-N3-C4-O5 -60°; N3-C4-O5-H29 177°; N1-C2-C6-C7 53° | 4.09 |

**N[C@H](NCn1nc(F)c2c(C(F)(F)F)cnnc21)[C@@H]1CCSC1**

| conformer | shape | ΔE (kcal/mol) |
| --- | --- | --- |
| 1 | H24-N1-C2-N3 -80°; N1-C2-N3-C4 74°; C2-N3-C4-N5 -66°; N3-C4-N5-N6 100°; C9-C10-C11-F12 177° | 0.00 |
| 2 | H24-N1-C2-N3 -171°; N1-C2-N3-C4 77°; C2-N3-C4-N5 -61°; N3-C4-N5-N6 -69°; C9-C10-C11-F12 64° | 0.21 |
| 3 | H24-N1-C2-N3 -61°; N1-C2-N3-C4 94°; C2-N3-C4-N5 -58°; N3-C4-N5-N6 -72°; C9-C10-C11-F12 -179° | 0.52 |
| 4 | H24-N1-C2-N3 101°; N1-C2-N3-C4 -66°; C2-N3-C4-N5 71°; N3-C4-N5-N6 72°; C9-C10-C11-F12 179° | 0.65 |
| 5 | H24-N1-C2-N3 -63°; N1-C2-N3-C4 79°; C2-N3-C4-N5 72°; N3-C4-N5-N6 -97°; C9-C10-C11-F12 -58° | 0.76 |

**N[C@H](NNB(O)O)c1nnon1**

| conformer | shape | ΔE (kcal/mol) |
| --- | --- | --- |
| 1 | H13-N1-C2-N3 87°; N1-C2-N3-N4 59°; C2-N3-N4-B5 117°; N3-N4-B5-O6 5°; N4-B5-O6-H18 -1° | 0.00 |
| 2 | H13-N1-C2-N3 -52°; N1-C2-N3-N4 -69°; C2-N3-N4-B5 119°; N3-N4-B5-O6 179°; N4-B5-O6-H18 -180° | 1.00 |
| 3 | H13-N1-C2-N3 -69°; N1-C2-N3-N4 172°; C2-N3-N4-B5 120°; N3-N4-B5-O6 -3°; N4-B5-O6-H18 -4° | 1.44 |
| 4 | H13-N1-C2-N3 69°; N1-C2-N3-N4 -65°; C2-N3-N4-B5 109°; N3-N4-B5-O6 178°; N4-B5-O6-H18 176° | 5.74 |
| 5 | H13-N1-C2-N3 68°; N1-C2-N3-N4 169°; C2-N3-N4-B5 102°; N3-N4-B5-O6 -178°; N4-B5-O6-H18 174° | 6.65 |

19
N[C@H](NNB(O)O)c1nnon1 conformer 1, 0.00 kcal/mol
N -1.9464 -0.4223 -0.5171
C -0.8223 0.0294 0.2781
N 0.4532 -0.4562 -0.2311
N 0.6649 -0.0368 -1.5531
B 1.7628 0.8167 -1.8406
O 2.6654 1.1586 -0.8741
O 1.8951 1.2833 -3.1186
C -0.8839 -0.3772 1.7209
N -0.1448 0.2245 2.7238
N -0.4042 -0.3742 3.7923
O -1.3193 -1.3901 3.5090
N -1.5989 -1.3541 2.1848
H -2.2755 -1.3281 -0.2090
H -2.7222 0.2216 -0.4613
H -0.7788 1.1168 0.2313
H 0.4552 -1.4710 -0.1972
H -0.0929 -0.2233 -2.1901
H 2.4185 0.7500 -0.0391
H 2.6741 1.8324 -3.2088

19
N[C@H](NNB(O)O)c1nnon1 conformer 2, 1.00 kcal/mol
N -0.4452 -1.6940 -0.8773
C -1.0450 -0.4010 -0.7410
N -0.1157 0.7244 -0.9111
N 0.8134 0.8207 0.1390
B 2.2012 0.7055 -0.1479
O 3.0823 0.8303 0.8871
O 2.6329 0.4604 -1.4201
C -1.7546 -0.3291 0.5877
N -1.9227 -1.3770 1.4733
N -2.5433 -0.9330 2.4680
O -2.7924 0.4225 2.2546
N -2.2719 0.7666 1.0547
H 0.0644 -1.7424 -1.7484
H 0.2045 -1.8727 -0.1227
H -1.7909 -0.2763 -1.5281
H -0.6401 1.5894 -0.9840
H 0.4600 1.1079 1.0379
H 3.9883 0.7434 0.5905
H 1.8748 0.4546 -2.0122

19
N[C@H](NNB(O)O)c1nnon1 conformer 3, 1.44 kcal/mol
N -1.2457 -0.2870 2.3120
C -0.9016 -0.4917 0.9304
N 0.5199 -0.7933 0.7422
N 0.8120 -1.1732 -0.5771
B 1.7308 -0.4184 -1.3590
O 2.3050 0.7232 -0.8880
O 2.0130 -0.8825 -2.6130
C -1.2232 0.7504 0.1574
N -2.3139 0.8792 -0.6764
N -2.3048 2.0499 -1.1266
O -1.2031 2.7092 -0.5902
N -0.5392 1.8504 0.2190
H -1.1829 -1.1452 2.8408
H -0.6368 0.4036 2.7316
H -1.5412 -1.2868 0.5336
H 0.7803 -1.5342 1.3832
H 0.3647 -2.0069 -0.9241
H 1.9568 0.9472 -0.0201
H 2.6099 -0.2939 -3.0757

19
N[C@H](NNB(O)O)c1nnon1 conformer 4, 5.74 kcal/mol
N 1.3650 0.8176 1.0411
C 0.1609 1.3336 0.4507
N -0.9979 0.4547 0.6301
N -0.8797 -0.7802 -0.0188
B -0.6855 -1.9911 0.6843
O -0.6296 -3.1235 -0.0936
O -0.5562 -1.9611 2.0485
C 0.4384 1.6486 -0.9910
N 1.1765 0.8394 -1.8376
N 1.1632 1.3718 -2.9738
O 0.4147 2.5394 -2.8948
N -0.0301 2.6821 -1.6209
H 1.6806 0.0079 0.5213
H 1.1536 0.5054 1.9806
H -0.1132 2.2706 0.9353
H -1.8469 0.9199 0.3334
H -0.8803 -0.7790 -1.0273
H -0.4402 -3.9315 0.3789
H -0.4934 -2.8245 2.4537

**N[C@H](NNC(F)(F)F)c1ccc2nn[nH]c2c1**

| conformer | shape | ΔE (kcal/mol) |
| --- | --- | --- |
| 1 | H18-N1-C2-N3 -161°; N1-C2-N3-N4 49°; C2-N3-N4-C5 100°; N3-N4-C5-F6 -52°; N1-C2-C9-C10 176° | 0.00 |
| 2 | H18-N1-C2-N3 -56°; N1-C2-N3-N4 64°; C2-N3-N4-C5 -145°; N3-N4-C5-F6 -174°; N1-C2-C9-C10 -93° | 1.10 |
| 3 | H18-N1-C2-N3 -168°; N1-C2-N3-N4 173°; C2-N3-N4-C5 -93°; N3-N4-C5-F6 -51°; N1-C2-C9-C10 68° | 1.17 |
| 4 | H18-N1-C2-N3 76°; N1-C2-N3-N4 166°; C2-N3-N4-C5 153°; N3-N4-C5-F6 173°; N1-C2-C9-C10 -90° | 1.41 |
| 5 | H18-N1-C2-N3 -55°; N1-C2-N3-N4 -85°; C2-N3-N4-C5 105°; N3-N4-C5-F6 62°; N1-C2-C9-C10 174° | 2.17 |

**N[C@H](NNc1c[nH]nn1)S(N)(=O)=O**

| conformer | shape | ΔE (kcal/mol) |
| --- | --- | --- |
| 1 | H14-N1-C2-N3 71°; N1-C2-N3-N4 60°; C2-N3-N4-C5 88°; N3-N4-C5-C6 38°; N1-C2-S10-N11 -177° | 0.00 |
| 2 | H14-N1-C2-N3 46°; N1-C2-N3-N4 -49°; C2-N3-N4-C5 152°; N3-N4-C5-C6 -22°; N1-C2-S10-N11 -57° | 0.55 |
| 3 | H14-N1-C2-N3 53°; N1-C2-N3-N4 -48°; C2-N3-N4-C5 -103°; N3-N4-C5-C6 175°; N1-C2-S10-N11 177°; hydrogen bond N11-H···N9 2.12 Å | 1.60 |
| 4 | H14-N1-C2-N3 -163°; N1-C2-N3-N4 71°; C2-N3-N4-C5 91°; N3-N4-C5-C6 -19°; N1-C2-S10-N11 54° | 1.79 |
| 5 | H14-N1-C2-N3 41°; N1-C2-N3-N4 -49°; C2-N3-N4-C5 153°; N3-N4-C5-C6 -27°; N1-C2-S10-N11 180° | 3.28 |

**N[C@](NO)([C@H]1CCc2cncnc2C1)[C@@H](O)/C=N\O**

| conformer | shape | ΔE (kcal/mol) |
| --- | --- | --- |
| 1 | H20-N1-C2-N3 -61°; N1-C2-N3-O4 -48°; C2-N3-O4-H23 -127°; N1-C2-C5-C6 -173°; N1-C2-C15-O16 -67°; hydrogen bond O16-H···O19 2.17 Å | 0.00 |
| 2 | H20-N1-C2-N3 -77°; N1-C2-N3-O4 63°; C2-N3-O4-H23 -120°; N1-C2-C5-C6 47°; N1-C2-C15-O16 -54°; hydrogen bond O16-H···O4 1.90 Å | 0.77 |
| 3 | H20-N1-C2-N3 172°; N1-C2-N3-O4 -73°; C2-N3-O4-H23 130°; N1-C2-C5-C6 161°; N1-C2-C15-O16 180°; hydrogen bond O16-H···O19 1.97 Å | 1.22 |
| 4 | H20-N1-C2-N3 51°; N1-C2-N3-O4 175°; C2-N3-O4-H23 131°; N1-C2-C5-C6 -39°; N1-C2-C15-O16 -59°; hydrogen bond O16-H···O19 1.82 Å | 2.48 |
| 5 | H20-N1-C2-N3 93°; N1-C2-N3-O4 44°; C2-N3-O4-H23 -38°; N1-C2-C5-C6 170°; N1-C2-C15-O16 50°; hydrogen bond N1-H···O16 2.17 Å; hydrogen bond O4-H···N1 2.01 Å; hydrogen bond O16-H···O19 1.83 Å | 2.57 |